Computed isomers (gas phase, 298.15 K)

C11H18O3 (±0.01 eV):

isomer	relative enthalpy (eV)
COC(=O)C/C=C/C(=O)CC(C)(C)C	0.000
COC(=O)C/C=C\C(=O)CC(C)(C)C	0.023

C9H10ClN (±0.009 eV):

isomer	relative enthalpy (eV)
NCc1cccc(/C=C/Cl)c1	0.000
NCc1cccc(/C=C\Cl)c1	0.050

C4H7Cl2N (±0.007 eV):

isomer	relative enthalpy (eV)
ClC[C@H]1N[C@H]1CCl	0.039
ClC[C@H]1N[C@@H]1CCl	0.000

C7H14N2O2Si (±0.01 eV):

isomer	relative enthalpy (eV)
C[Si](C)(C)CC(=O)/N=C\C(N)=O	0.091
C[Si](C)(C)CC(=O)/N=C/C(N)=O	0.000

C12H20O (±0.01 eV):

isomer	relative enthalpy (eV)
C=CC[C@H](/C=C/C(C)(C)C)OC=C	0.000
C=CC[C@H](/C=C\C(C)(C)C)OC=C	0.170

C8H8OS (±0.02 eV):

isomer	relative enthalpy (eV)
c1ccc(O[C@H]2CS2)cc1	0.126
COc1ccc(C=S)cc1	0.000

C6H9N3O3 (±0.02 eV):

isomer	relative enthalpy (eV)
CCOCOC(=O)c1c[nH]nn1	3.242
CC(=O)NCOC(=O)[C@H](N)C#N	1.797
NC(=O)[C@H]1CC(=O)N(C(N)=O)C1	0.000
CC(=O)NN[C@H](CC#N)C(=O)O	2.105
OCC/C(=C\NO)c1cnon1	6.432
ON[C@H]1Cc2nonc2CCO1	5.951
COC(=O)CCOc1ncn[nH]1	2.430
COc1ncc(NNC(C)=O)o1	3.386
CN(C)N1C(=O)CC(=O)NC1=O	1.915
CC(=O)N(CCO)c1conn1	3.823
CC(=O)N[C@H]1C(=O)N[C@@H]1C(N)=O	1.094
CC(=O)N[C@H](N)C(=O)OCC#N	1.900

C19H21NO4 (±0.04 eV):

isomer	relative enthalpy (eV)
COc1cccc2nc(CC(=O)[C@H]3CO[C@@H]4OCC[C@@H]4C3)ccc12	0.000
O=C[C@]1(CO)CC[C@@H]1CCc1cnc(O)c(Oc2ccccc2)c1	0.636
CO[C@H]1CC[C@H]2O[C@H](C=O)C[C@]21CC(=O)c1[nH]cc2ccccc12	0.230